Electron affinities of radicals (computed, gas phase, 298.15 K, ±2 kJ/mol)

radical,anion,electron affinity (kJ/mol)
CC(C)C1CC[C]1C#N,CC(C)C1CC[C-]1C#N,138.0
CC(C)C1CCC1C[NH],CC(C)C1CCC1C[NH-],86.1
CC1CC[C]1C(N)=O,CC1CC[C-]1C(N)=O,129.7
CC1CCC1C([NH])=O,CC1CCC1C([NH-])=O,277.8
CC1CCC1[CH]C(=O)O,CC1CCC1[CH-]C(=O)O,170.5
CC1CCC1CC([O])=O,CC1CCC1CC(=O)[O-],329.2
CCC1CC[C]1C#N,CCC1CC[C-]1C#N,133.1
COC(=O)[C]1CCC1C,COC(=O)[C-]1CCC1C,140.2